A relaxed molecule: computed positions (Å); atoms in no particular order

atom x y z
C1 4.364 -1.584 -2.263
C2 -1.562 -0.059 0.255
C3 -1.442 1.252 0.989
H4 0.821 3.461 2.247
H5 -1.040 -3.203 -2.956
O6 -0.117 5.361 3.350
C7 1.026 -2.248 -1.316
H8 2.186 -0.437 -1.340
C9 -0.206 1.809 1.305
H10 0.993 -2.350 -2.404
H11 3.722 -3.090 -0.968
H12 -0.817 -4.224 -1.515
H13 1.106 -3.264 -0.920
H14 -3.572 1.496 1.127
C15 -0.259 -1.638 -0.836
H16 2.264 -1.326 0.165
H17 4.188 -0.607 -2.696
H18 5.257 -2.109 -2.566
C19 -2.608 1.921 1.372
C20 3.513 -2.108 -1.383
H21 -3.439 3.650 2.362
C22 -2.550 3.122 2.060
C23 2.256 -1.439 -0.920
H24 -2.446 -3.751 -2.025
O25 -1.428 -2.266 -1.137
N26 -1.227 4.920 3.088
C27 -1.302 3.649 2.361
O28 -2.279 5.464 3.391
H29 0.692 1.292 1.003
C30 -0.128 3.014 1.994
H31 -2.220 0.074 -0.609
H32 -2.065 -0.783 0.904
C33 -1.413 -3.429 -1.958
N34 -0.270 -0.569 -0.159

SMILES: C=CCC/C(=N/Cc1ccc([N+](=O)[O-])cc1)OC